One bond to hydrogen stretched or pressed: calculated positions (Å) and forces (eV/Å, ±0.009); atoms in the order of the SMILES, hydrogens last

molecule,bond,relaxed length (Å),length (Å),"force on H, away from its neighbour (eV/Å)",energy above the relaxed shape (eV)
O=C1NC(=O)[C@@H](B(O)O)[C@H]1F,C10–H16,1.089,1.306,-3.923,0.524
C=C(CO/C=C\CC(=O)O)Oc1ccccc1,C14–H28,1.081,0.952,6.669,0.379

O=C1NC(=O)[C@@H](B(O)O)[C@H]1F

Positions:
O1 1.920 1.982 -1.473
C2 1.104 1.164 -1.156
N3 1.006 -0.129 -1.637
C4 0.035 -0.893 -1.019
O5 -0.201 -2.049 -1.280
C6 -0.641 -0.045 0.032
B7 -0.592 -0.791 1.466
O8 -0.768 -2.128 1.499
O9 -0.456 -0.136 2.638
C10 -0.036 1.342 -0.147
F11 0.490 1.881 1.015
H12 1.632 -0.505 -2.331
H13 -1.707 -0.036 -0.212
H14 -0.798 -2.518 0.617
H15 -0.241 0.791 2.524
H16 -0.887 2.215 -0.615

Forces:
O1 0.013 -0.028 0.008
C2 -0.107 0.200 -0.049
N3 -0.028 0.002 0.039
C4 0.014 -0.004 -0.041
O5 -0.007 0.027 0.018
C6 -0.095 0.119 -0.034
B7 0.008 -0.002 0.062
O8 -0.002 0.007 -0.030
O9 -0.001 0.019 -0.028
C10 -2.207 2.357 -1.057
F11 -0.180 -0.044 -0.285
H12 0.005 0.002 -0.004
H13 0.005 -0.016 0.010
H14 0.005 0.003 0.020
H15 -0.009 -0.025 0.009
H16 2.587 -2.617 1.362

C=C(CO/C=C\CC(=O)O)Oc1ccccc1

Positions:
C1 1.921 -1.185 1.324
C2 1.105 -0.134 1.389
C3 0.226 0.170 2.556
O4 -1.154 0.020 2.210
C5 -1.750 1.115 1.636
C6 -2.943 1.005 1.056
C7 -3.697 -0.292 0.952
C8 -3.154 -1.184 -0.153
O9 -3.771 -1.501 -1.131
O10 -1.890 -1.618 0.035
O11 0.926 0.810 0.416
C12 1.495 0.559 -0.826
C13 2.656 1.232 -1.171
C14 3.200 1.031 -2.435
C15 2.585 0.165 -3.331
C16 1.419 -0.503 -2.964
C17 0.863 -0.308 -1.705
H18 2.540 -1.383 0.463
H19 1.959 -1.868 2.159
H20 0.418 -0.533 3.362
H21 0.397 1.187 2.914
H22 -1.192 2.038 1.689
H23 -3.370 1.895 0.621
H24 -3.625 -0.842 1.893
H25 -4.746 -0.116 0.735
H26 -1.536 -1.239 0.855
H27 3.114 1.901 -0.457
H28 3.995 1.492 -2.684
H29 3.009 0.011 -4.313
H30 0.935 -1.172 -3.660
H31 -0.044 -0.815 -1.403

Forces:
C1 0.013 -0.046 0.032
C2 -0.013 0.026 -0.030
C3 -0.007 0.001 0.030
O4 0.005 -0.014 0.002
C5 0.004 0.004 -0.002
C6 0.000 0.027 0.005
C7 -0.023 -0.032 0.010
C8 0.013 -0.024 -0.016
O9 0.010 0.006 0.016
O10 -0.031 0.011 -0.016
O11 -0.008 -0.011 0.028
C12 0.002 0.026 0.028
C13 -0.088 -0.066 0.015
C14 -5.371 -3.110 1.674
C15 -0.127 -0.070 0.078
C16 0.016 0.012 -0.027
C17 -0.008 -0.021 -0.018
H18 -0.003 0.004 0.000
H19 0.000 0.021 -0.024
H20 -0.002 0.014 -0.016
H21 0.001 -0.002 -0.004
H22 -0.005 0.003 0.000
H23 0.005 -0.010 0.005
H24 0.001 0.009 -0.015
H25 0.017 0.007 -0.001
H26 0.007 0.002 0.013
H27 0.007 0.003 -0.007
H28 5.571 3.223 -1.746
H29 0.011 0.008 -0.006
H30 -0.010 -0.009 -0.002
H31 0.011 0.008 -0.003